Vibrations, calculated (gas phase, harmonic):

CS[C@H]1CCC(=O)[C@H](CO)C1, C8H14O2S:

Harmonic vibrations (cm^-1): 43, 65, 100, 133, 156, 177, 197, 243, 282, 328, 347, 370, 446, 485, 538, 570, 657, 674, 745, 753, 766, 858, 882, 907, 941, 973, 976, 993, 997, 1068, 1091, 1105, 1130, 1148, 1157, 1203, 1239, 1252, 1285, 1297, 1334, 1355, 1356, 1364, 1379, 1395, 1412, 1435, 1474, 1478, 1491, 1492, 1506, 1506, 1756, 3018, 3034, 3036, 3038, 3044, 3045, 3053, 3086, 3095, 3099, 3124, 3131, 3146, 3802
Zero-point energy: 563 kJ/mol
Entropy at 298.15 K (vibrations below 60 cm^-1 counted as 60): 447.5 J/(mol K)
Rotational constants (GHz): 1.574, 0.655, 0.530

CS[C@H]1CCC(=O)[C@@H](CO)C1, C8H14O2S:

Harmonic vibrations (cm^-1): 54, 71, 96, 140, 150, 168, 190, 237, 283, 295, 313, 374, 433, 466, 487, 540, 593, 687, 735, 744, 800, 849, 895, 930, 962, 975, 988, 1002, 1071, 1079, 1091, 1113, 1120, 1138, 1178, 1212, 1231, 1268, 1279, 1292, 1317, 1353, 1358, 1371, 1384, 1394, 1409, 1439, 1476, 1477, 1490, 1494, 1506, 1510, 1759, 3012, 3014, 3021, 3032, 3032, 3041, 3044, 3086, 3094, 3099, 3122, 3132, 3146, 3800
Zero-point energy: 562 kJ/mol
Entropy at 298.15 K (vibrations below 60 cm^-1 counted as 60): 451.8 J/(mol K)
Rotational constants (GHz): 1.756, 0.536, 0.434

NN[C@]12[C@H](CN[C@H]1CF)C[C@H]2C(=O)O, C8H14FN3O2:

Harmonic vibrations (cm^-1): 41, 56, 92, 111, 139, 162, 190, 222, 237, 272, 308, 330, 355, 382, 417, 459, 530, 598, 610, 627, 677, 707, 755, 807, 817, 832, 848, 902, 940, 953, 998, 1022, 1031, 1043, 1068, 1083, 1088, 1093, 1122, 1146, 1166, 1172, 1182, 1208, 1237, 1253, 1265, 1279, 1286, 1300, 1316, 1338, 1343, 1358, 1395, 1427, 1429, 1454, 1476, 1514, 1517, 1527, 1672, 1784, 2965, 2979, 3072, 3084, 3085, 3099, 3133, 3150, 3159, 3478, 3502, 3556, 3575, 3761
Zero-point energy: 619 kJ/mol
Entropy at 298.15 K (vibrations below 60 cm^-1 counted as 60): 475.6 J/(mol K)
Rotational constants (GHz): 0.934, 0.580, 0.491